Heats of reaction (computed, gas phase, 298.15 K, machine-learned potential, ±4 kJ/mol)

reaction: type, ΔH (kJ/mol), ΔG (kJ/mol)
CC(=O)C1CCC(CO)CC1C1CC1 + ClCl ⇌ CC(=O)C1CCC(CO)CC1C1CC1Cl + Cl: chlorination of a saturated carbon, -112, -109
CC(=O)C1CCC(CO)CC1C1CC1 + CN ⇌ CN=C(C)C1CCC(CO)CC1C1CC1 + O: imine formation with methylamine, 2, 8